**Conformers of C[C@@H]1C[C@@H]2C[C@@H]([Si](C)(C)C)S[C@]2(NO)C1 (computed, gas phase, atoms numbered as in the SMILES, hydrogens last, ±0.1 kcal/mol)**

conformer	shape	ΔE (kcal/mol)
1	C5-C6-Si7-C8 -61°; S11-C12-N13-O14 56°; C12-N13-O14-H36 -47°	0.00
2	C5-C6-Si7-C8 171°; S11-C12-N13-O14 172°; C12-N13-O14-H36 126°	1.48
3	C5-C6-Si7-C8 -65°; S11-C12-N13-O14 -168°; C12-N13-O14-H36 -125°	1.86
4	C5-C6-Si7-C8 57°; S11-C12-N13-O14 77°; C12-N13-O14-H36 -102°	1.92